# Conformers of N#CC[C@H]1C=C[C@H](Cc2ccccc2)C=C1 (calculated, isolated molecules, atoms numbered as in the SMILES, hydrogens last, machine-learned potential, ±0.004 eV)

conformer: shape | ΔE (eV)
1: C2-C3-C4-C5 60°; C6-C7-C8-C9 173°; C7-C8-C9-C10 -74° | 0.000
2: C2-C3-C4-C5 61°; C6-C7-C8-C9 63°; C7-C8-C9-C10 77° | 0.003
3: C2-C3-C4-C5 60°; C6-C7-C8-C9 -63°; C7-C8-C9-C10 -90° | 0.009
4: C2-C3-C4-C5 -62°; C6-C7-C8-C9 174°; C7-C8-C9-C10 103° | 0.019